**Bond dissociation enthalpy by substituent (calculated, gas phase, 298.15 K, ±2 kJ/mol)**

substituent      molecule                      product                              bond dissociation enthalpy (kJ/mol)
dimethylamino    CN(C)c1ccc(C(=O)O)[nH]1       CN(C)C1=CC=C(C(=O)O)[N]1 + [H]       330
cyclopropyl      O=C(O)c1ccc(C2CC2)[nH]1       O=C(O)C1=CC=C(C2CC2)[N]1 + [H]       392
benzyl           O=C(O)c1ccc(Cc2ccccc2)[nH]1   O=C(O)C1=CC=C(Cc2ccccc2)[N]1 + [H]   405
methylsulfonyl   CS(=O)(=O)c1ccc(C(=O)O)[nH]1  CS(=O)(=O)C1=CC=C(C(=O)O)[N]1 + [H]  427
methoxycarbonyl  COC(=O)c1ccc(C(=O)O)[nH]1     COC(=O)C1=CC=C(C(=O)O)[N]1 + [H]     444

substituent  molecule           product                    bond dissociation enthalpy (kJ/mol)
H            Cc1cccnc1          Cc1c[c]cnc1 + [H]          472
methylthio   CSc1ccc(C)cn1      CSc1[c]cc(C)cn1 + [H]      474
formyl       Cc1ccc(C=O)nc1     Cc1c[c]c(C=O)nc1 + [H]     480
fluoro       Cc1ccc(F)nc1       Cc1c[c]c(F)nc1 + [H]       481
carboxy      Cc1ccc(C(=O)O)nc1  Cc1c[c]c(C(=O)O)nc1 + [H]  483

substituent      molecule                      product                               bond dissociation enthalpy (kJ/mol)
trimethylsilyl   CC(=O)OC(CC1CC1)[Si](C)(C)C   CC(=O)O[C](CC1CC1)[Si](C)(C)C + [H]   397
dimethylamino    CC(=O)OC(CC1CC1)N(C)C         CC(=O)O[C](CC1CC1)N(C)C + [H]         409
nitro            CC(=O)OC(CC1CC1)[N+](=O)[O-]  CC(=O)O[C](CC1CC1)[N+](=O)[O-] + [H]  410
carboxymethyl    CC(=O)OC(CC(=O)O)CC1CC1       CC(=O)O[C](CC(=O)O)CC1CC1 + [H]       417
trifluoromethyl  CC(=O)OC(CC1CC1)C(F)(F)F      CC(=O)O[C](CC1CC1)C(F)(F)F + [H]      426